# Calculated bond strengths (isolated molecules, 298.15 K, from a machine-learned potential, ±0.02 eV)

## CN(C=CP(C)C)CCCl

bond: radicals formed, bond dissociation enthalpy (eV)
- C-H: CN([C]=CP(C)C)CCCl + [H] (hydrogen atom), 4.629
- C-H: CN(C=[C]P(C)C)CCCl + [H] (hydrogen atom), 4.460
- C-H: CN(C=CP(C)C)C[CH]Cl + [H] (hydrogen atom), 4.240
- C-H: [CH2]P(C)C=CN(C)CCCl + [H] (hydrogen atom), 4.222
- C-N: C[N]CCCl + [CH]=CP(C)C, 4.176
- C-H: [CH2]N(C=CP(C)C)CCCl + [H] (hydrogen atom), 3.959
- C-P: [CH]=CN(C)CCCl + C[P]C, 3.826
- C-H: CN([CH]CCl)C=CP(C)C + [H] (hydrogen atom), 3.818
- C-Cl: [CH2]CN(C)C=CP(C)C + [Cl] (chlorine atom), 3.675
- C-C: [CH2]N(C)C=CP(C)C + [CH2]Cl, 3.425
- C-P: C[P]C=CN(C)CCCl + [CH3] (methyl radical), 3.015
- C-N: C[N]C=CP(C)C + [CH2]CCl, 2.974
- C-N: [CH3] (methyl radical) + CP(C)C=C[N]CCCl, 2.942

## CN(C=CS(C)(=O)=O)CC#N

- C-H: CN(C=[C]S(C)(=O)=O)CC#N + [H] (hydrogen atom), 4.901
- C-C: [CH2]N(C)C=CS(C)(=O)=O + [C]#N, 4.680
- C-H: CN([C]=CS(C)(=O)=O)CC#N + [H] (hydrogen atom), 4.643
- C-H: [CH2]S(=O)(=O)C=CN(C)CC#N + [H] (hydrogen atom), 4.499
- C-N: C[N]CC#N + [CH]=CS(C)(=O)=O, 4.372
- C-H: [CH2]N(C=CS(C)(=O)=O)CC#N + [H] (hydrogen atom), 4.073
- C-S: [CH]=CN(C)CC#N + C[S](=O)=O, 3.697
- C-H: CN([CH]C#N)C=CS(C)(=O)=O + [H] (hydrogen atom), 3.577
- C-N: [CH3] (methyl radical) + CS(=O)(=O)C=C[N]CC#N, 3.325
- C-S: CN(C=C[S](=O)=O)CC#N + [CH3] (methyl radical), 3.136
- C-N: C[N]C=CS(C)(=O)=O + [CH2]C#N, 2.839

## CN(C=CS(C)=O)COc1ccccc1

- C-H: CN(C=CS(C)=O)COc1cc[c]cc1 + [H] (hydrogen atom), 4.920
- C-H: CN(C=CS(C)=O)COc1c[c]ccc1 + [H] (hydrogen atom), 4.885
- C-H: CN(C=CS(C)=O)COc1[c]cccc1 + [H] (hydrogen atom), 4.874
- C-H: CN(C=[C]S(C)=O)COc1ccccc1 + [H] (hydrogen atom), 4.675
- C-H: CN([C]=CS(C)=O)COc1ccccc1 + [H] (hydrogen atom), 4.600
- C-O: CN(C=CS(C)=O)C[O] + [c]1ccccc1 (phenyl radical), 4.410
- C-H: [CH2]S(=O)C=CN(C)COc1ccccc1 + [H] (hydrogen atom), 4.394
- C-N: C[N]COc1ccccc1 + [CH]=CS(C)=O, 4.333
- C-H: CN([CH]Oc1ccccc1)C=CS(C)=O + [H] (hydrogen atom), 4.058
- C-H: [CH2]N(C=CS(C)=O)COc1ccccc1 + [H] (hydrogen atom), 4.048
- C-N: [CH3] (methyl radical) + CS(=O)C=C[N]COc1ccccc1, 3.231
- C-N: C[N]C=CS(C)=O + [CH2]Oc1ccccc1, 3.198
- C-S: [CH]=CN(C)COc1ccccc1 + C[S]=O, 2.947
- C-O: [CH2]N(C)C=CS(C)=O + [O]c1ccccc1 (phenoxy radical), 2.670
- C-S: CN(C=C[S]=O)COc1ccccc1 + [CH3] (methyl radical), 2.172

## CN(C=CS(C)=O)CP(C)C

- C-H: CN(C=[C]S(C)=O)CP(C)C + [H] (hydrogen atom), 4.712
- C-H: CN([C]=CS(C)=O)CP(C)C + [H] (hydrogen atom), 4.508
- C-H: [CH2]S(=O)C=CN(C)CP(C)C + [H] (hydrogen atom), 4.443
- C-H: [CH2]P(C)CN(C)C=CS(C)=O + [H] (hydrogen atom), 4.279
- C-N: C[N]CP(C)C + [CH]=CS(C)=O, 4.184
- C-H: [CH2]N(C=CS(C)=O)CP(C)C + [H] (hydrogen atom), 3.964
- C-H: CN([CH]P(C)C)C=CS(C)=O + [H] (hydrogen atom), 3.820
- C-P: C[P]CN(C)C=CS(C)=O + [CH3] (methyl radical), 3.240
- C-N: [CH3] (methyl radical) + CP(C)C[N]C=CS(C)=O, 3.063
- C-S: [CH]=CN(C)CP(C)C + C[S]=O, 2.997
- C-N: C[N]C=CS(C)=O + [CH2]P(C)C, 2.875
- C-P: [CH2]N(C)C=CS(C)=O + C[P]C, 2.752
- C-S: CN(C=C[S]=O)CP(C)C + [CH3] (methyl radical), 2.124

## CN(C=CS)CN

- C-H: CN([C]=CS)CN + [H] (hydrogen atom), 4.546
- C-H: CN(C=[C]S)CN + [H] (hydrogen atom), 4.523
- N-H: CN(C=CS)C[NH] + [H] (hydrogen atom), 4.444
- C-N: C[N]CN + [CH]=CS, 4.168
- C-H: CN([CH]N)C=CS + [H] (hydrogen atom), 3.997
- C-H: [CH2]N(C=CS)CN + [H] (hydrogen atom), 3.975
- C-S: [CH]=CN(C)CN + [SH] (sulfanyl radical), 3.794
- C-N: [CH2]N(C)C=CS + [NH2] (amino radical), 3.477
- S-H: CN(C=C[S])CN + [H] (hydrogen atom), 3.110
- C-N: [CH3] (methyl radical) + NC[N]C=CS, 2.695
- C-N: C[N]C=CS + [CH2]N, 2.536

## CN(C=C[N+](=O)[O-])CCC(=O)O

- C-H: CN(C=[C][N+](=O)[O-])CCC(=O)O + [H] (hydrogen atom), 5.059
- O-H: CN(C=C[N+](=O)[O-])CCC([O])=O + [H] (hydrogen atom), 4.822
- C-O: CN(C=C[N+](=O)[O-])CC[C]=O + [OH] (hydroxyl radical), 4.796
- C-H: CN([C]=C[N+](=O)[O-])CCC(=O)O + [H] (hydrogen atom), 4.618
- C-N: C[N]CCC(=O)O + [CH]=C[N+](=O)[O-], 4.484
- C-H: CN(C=C[N+](=O)[O-])C[CH]C(=O)O + [H] (hydrogen atom), 4.152
- C-C: [CH2]CN(C)C=C[N+](=O)[O-] + O=[C]O, 4.054
- C-H: [CH2]N(C=C[N+](=O)[O-])CCC(=O)O + [H] (hydrogen atom), 4.007
- C-H: CN([CH]CC(=O)O)C=C[N+](=O)[O-] + [H] (hydrogen atom), 3.991
- C-N: [CH]=CN(C)CCC(=O)O + O=[N+][O-], 3.387
- C-C: [CH2]N(C)C=C[N+](=O)[O-] + [CH2]C(=O)O, 3.365
- C-N: C[N]C=C[N+](=O)[O-] + [CH2]CC(=O)O, 3.267
- C-N: [CH3] (methyl radical) + O=C(O)CC[N]C=C[N+](=O)[O-], 3.255

## CN(C=C[N+](=O)[O-])COc1ccccc1

- C-H: CN(C=[C][N+](=O)[O-])COc1ccccc1 + [H] (hydrogen atom), 5.112
- C-H: CN(C=C[N+](=O)[O-])COc1cc[c]cc1 + [H] (hydrogen atom), 4.938
- C-H: CN(C=C[N+](=O)[O-])COc1c[c]ccc1 + [H] (hydrogen atom), 4.892
- C-H: CN(C=C[N+](=O)[O-])COc1[c]cccc1 + [H] (hydrogen atom), 4.818
- C-H: CN([C]=C[N+](=O)[O-])COc1ccccc1 + [H] (hydrogen atom), 4.642
- C-N: C[N]COc1ccccc1 + [CH]=C[N+](=O)[O-], 4.545
- C-O: CN(C=C[N+](=O)[O-])C[O] + [c]1ccccc1 (phenyl radical), 4.411
- C-H: [CH2]N(C=C[N+](=O)[O-])COc1ccccc1 + [H] (hydrogen atom), 4.085
- C-H: CN([CH]Oc1ccccc1)C=C[N+](=O)[O-] + [H] (hydrogen atom), 4.047
- C-N: [CH]=CN(C)COc1ccccc1 + O=[N+][O-], 3.309
- C-N: C[N]C=C[N+](=O)[O-] + [CH2]Oc1ccccc1, 3.284
- C-N: [CH3] (methyl radical) + O=[N+]([O-])C=C[N]COc1ccccc1, 3.234
- C-O: [CH2]N(C)C=C[N+](=O)[O-] + [O]c1ccccc1 (phenoxy radical), 2.628

## CN(C=C[N+](=O)[O-])C[N+](=O)[O-]

- C-H: CN(C=[C][N+](=O)[O-])C[N+](=O)[O-] + [H] (hydrogen atom), 5.112
- C-H: CN([C]=C[N+](=O)[O-])C[N+](=O)[O-] + [H] (hydrogen atom), 4.752
- C-N: C[N]C[N+](=O)[O-] + [CH]=C[N+](=O)[O-], 4.572
- C-H: [CH2]N(C=C[N+](=O)[O-])C[N+](=O)[O-] + [H] (hydrogen atom), 4.151
- C-H: CN([CH][N+](=O)[O-])C=C[N+](=O)[O-] + [H] (hydrogen atom), 3.983
- C-N: [CH3] (methyl radical) + O=[N+]([O-])C=C[N]C[N+](=O)[O-], 3.436
- C-N: C[N]C=C[N+](=O)[O-] + [CH2][N+](=O)[O-], 3.247
- C-N: [CH]=CN(C)C[N+](=O)[O-] + O=[N+][O-], 3.235
- C-N: [CH2]N(C)C=C[N+](=O)[O-] + O=[N+][O-], 2.246